# Electron affinities of radicals, calculated (isolated molecules, 298.15 K, machine-learned potential, ±2 kJ/mol)

{"radical": "C[Si](C)(C)C([O])CS(C)(=O)=O", "anion": "C[Si](C)(C)C([O-])CS(C)(=O)=O", "electron_affinity_kj_per_mol": 232.3}
{"radical": "C[Si](C)(C)C(O)[CH]S(C)(=O)=O", "anion": "C[Si](C)(C)C(O)[CH-]S(C)(=O)=O", "electron_affinity_kj_per_mol": 224.7}
{"radical": "[CH2]S(=O)(=O)CC(O)[Si](C)(C)C", "anion": "[CH2-]S(=O)(=O)CC(O)[Si](C)(C)C", "electron_affinity_kj_per_mol": 251.6}
{"radical": "C[Si](C)(C)C([O])Cc1ccc(Cl)cc1", "anion": "C[Si](C)(C)C([O-])Cc1ccc(Cl)cc1", "electron_affinity_kj_per_mol": 193.3}
{"radical": "C[Si](C)(C)CC(O)B([O])O", "anion": "C[Si](C)(C)CC(O)B([O-])O", "electron_affinity_kj_per_mol": 307.9}
{"radical": "C[Si](C)(C)CC([O])O", "anion": "C[Si](C)(C)CC([O-])O", "electron_affinity_kj_per_mol": 250.0}